Computed reaction energies (isolated molecules, 298.15 K, from a machine-learned potential, ±0.8 kcal/mol):

reaction: type, heat of reaction (kcal/mol), Gibbs energy of reaction (kcal/mol), log10 K
CS(=O)(=O)C(=O)CCC(=O)C1CCC1Cl + Cl → CS(=O)(=O)C(=O)CCC(=O)C1CCC1 + ClCl: reverse of the chlorination of a saturated carbon, 31.2, 30.3, -22.2
CS(=O)(=O)C(=O)CCC(O)(C#N)C1CCC1 → CS(=O)(=O)C(=O)CCC(=O)C1CCC1 + C#N: reverse of the addition of hydrogen cyanide to the carbonyl group, 12.3, 0.3, -0.2
CC(=O)S(C)(=O)=O + CCC(=O)C1CCC1 → CS(=O)(=O)C(=O)CCC(=O)C1CCC1 + C: reverse of the exchange of groups with methane, -3.7, 0.5, -0.4
COC(O)(CCC(=O)S(C)(=O)=O)C1CCC1 → CS(=O)(=O)C(=O)CCC(=O)C1CCC1 + CO: reverse of the addition of methanol to the carbonyl group, 8.9, -5.1, 3.7